Enthalpies of homolysis of CC(=O)NC1CCC([N+](=O)[O-])C1, computed (isolated molecules, 298.15 K, machine-learned potential, ±0.5 kcal/mol):

| bond | radicals formed | enthalpy of homolysis (kcal/mol) |
| --- | --- | --- |
| C-N | CC(=O)NC1C[CH]CC1 + O=[N+][O-] | 62.2 |
| C-C | [CH3] + O=[C]NC1CCC([N+](=O)[O-])C1 | 88.9 |
| C-H | CC(=O)N[C]1CCC([N+](=O)[O-])C1 + [H] | 94.0 |
| C-H | CC(=O)NC1CC[C]([N+](=O)[O-])C1 + [H] | 94.6 |
| C-N | CC([NH])=O + O=[N+]([O-])C1C[CH]CC1 | 96.1 |
| C-H | CC(=O)NC1C[CH]C([N+](=O)[O-])C1 + [H] | 97.5 |
| C-N | C[C]=O + [NH]C1CCC([N+](=O)[O-])C1 | 98.5 |
| C-H | CC(=O)NC1[CH]CC([N+](=O)[O-])C1 + [H] | 98.9 |
| C-H | CC(=O)NC1[CH]C([N+](=O)[O-])CC1 + [H] | 98.9 |
| C-H | [CH2]C(=O)NC1CCC([N+](=O)[O-])C1 + [H] | 99.5 |
| N-H | CC(=O)[N]C1CCC([N+](=O)[O-])C1 + [H] | 109.0 |